## Computed reaction enthalpies from bond strengths (isolated molecules, 298.15 K, bond dissociation enthalpies in kJ/mol, ±2 kJ/mol)

CC(CCN)N(C)C + BrBr (bromine) -> CN(C)C(C)(Br)CCN + Br (hydrogen bromide); broken C-H in CC(CCN)N(C)C 386, Br-Br in BrBr (bromine) 192; formed C-Br in CN(C)C(C)(Br)CCN 294, H-Br in Br (hydrogen bromide) 365; ΔH 578 - 659 = -81 kJ/mol